# Computed bond lengths and angles (gas phase, atoms numbered as in the SMILES, hydrogens last)

## CN[C@]1(C(N)=O)OCC[C@H]2CNC[C@@H]21

bond: length (Å)
C1-N2: 1.460
N2-C3: 1.445
C3-C4: 1.539
C4-N5: 1.347
C4=O6: 1.219
C3-O7: 1.423
O7-C8: 1.430
C8-C9: 1.522
C9-C10: 1.514
C10-C11: 1.519
C11-N12: 1.478
N12-C13: 1.481
C13-C14: 1.523
C14-C3: 1.527
C14-C10: 1.524
C1-H15: 1.087
C1-H16: 1.095
C1-H17: 1.088
N2-H18: 1.011
N5-H19: 1.003
N5-H20: 1.003
C8-H21: 1.087
C8-H22: 1.092
C9-H23: 1.093
C9-H24: 1.092
C10-H25: 1.094
C11-H26: 1.096
C11-H27: 1.090
N12-H28: 1.008
C13-H29: 1.087
C13-H30: 1.092
C14-H31: 1.097

angle: value (degrees)
C1-N2-C3: 113.5
N2-C3-C4: 111.6
N2-C3-O7: 110.1
N2-C3-C14: 111.4
C4-C3-O7: 107.0
C4-C3-C14: 108.4
O7-C3-C14: 108.3
C3-C4-N5: 116.3
C3-C4-O6: 119.4
N5-C4-O6: 124.3
C3-O7-C8: 114.7
O7-C8-C9: 112.0
C8-C9-C10: 107.7
C9-C10-C11: 119.5

## CN[C@]1(C(N)=O)OCC[C@@H]2CNC[C@H]21

bond: length (Å)
C1-N2: 1.465
N2-C3: 1.442
C3-C4: 1.547
C4-N5: 1.352
C4=O6: 1.217
C3-O7: 1.425
O7-C8: 1.433
C8-C9: 1.522
C9-C10: 1.513
C10-C11: 1.523
C11-N12: 1.481
N12-C13: 1.478
C13-C14: 1.523
C14-C3: 1.527
C14-C10: 1.523
C1-H15: 1.089
C1-H16: 1.088
C1-H17: 1.088
N2-H18: 1.011
N5-H19: 1.003
N5-H20: 1.003
C8-H21: 1.088
C8-H22: 1.088
C9-H23: 1.092
C9-H24: 1.094
C10-H25: 1.094
C11-H26: 1.095
C11-H27: 1.090
N12-H28: 1.008
C13-H29: 1.089
C13-H30: 1.091
C14-H31: 1.099

angle: value (degrees)
C1-N2-C3: 114.7
N2-C3-C4: 109.1
N2-C3-O7: 108.2
N2-C3-C14: 109.3
C4-C3-O7: 110.9
C4-C3-C14: 110.6
O7-C3-C14: 108.7
C3-C4-N5: 114.3
C3-C4-O6: 122.5
N5-C4-O6: 123.1
C3-O7-C8: 118.8
O7-C8-C9: 112.5
C8-C9-C10: 108.0
C9-C10-C11: 118.7

## CN[C@]1([C@H](N)/C=C/C=N\O)NCC[C@H]1S(N)(=O)=O

bond: length (Å)
C1-N2: 1.458
N2-C3: 1.466
C3-C4: 1.548
C4-N5: 1.472
C4-C6: 1.500
C6=C7: 1.340
C7-C8: 1.453
C8=N9: 1.282
N9-O10: 1.401
C3-N11: 1.455
N11-C12: 1.473
C12-C13: 1.547
C13-C14: 1.543
C14-S15: 1.787
S15-N16: 1.635
S15=O17: 1.430
S15=O18: 1.437
C14-C3: 1.563
C1-H19: 1.095
C1-H20: 1.088
C1-H21: 1.086
N2-H22: 1.011
C4-H23: 1.093
N5-H24: 1.012
N5-H25: 1.012
C6-H26: 1.086
C7-H27: 1.081
C8-H28: 1.083
O10-H29: 0.959
N11-H30: 1.013
C12-H31: 1.088
C12-H32: 1.087
C13-H33: 1.088
C13-H34: 1.085
C14-H35: 1.089
N16-H36: 1.020
N16-H37: 1.011

angle: value (degrees)
C1-N2-C3: 116.9
N2-C3-C4: 109.9
N2-C3-N11: 106.8
N2-C3-C14: 102.4
C4-C3-N11: 110.9
C4-C3-C14: 121.3
N11-C3-C14: 104.5
C3-C4-N5: 114.9
C3-C4-C6: 111.0
N5-C4-C6: 107.9
C4-C6-C7: 123.5
C6-C7-C8: 121.4
C7-C8-N9: 127.1
C8-N9-O10: 111.5